Computed enthalpies of isomers (gas phase, 298.15 K)

C15H20N3O2P (±0.9 kcal/mol)

isomer	ΔH relative to the lowest isomer listed (kcal/mol)
C#CC[P@@](CC(C)(C)C)c1nnc(CO)nc1/C=C/C=O	0.0
C#CO/N=C(/CCO)c1cncc([P@@](C)[C@H](C=C)CN)c1	35.6

C6H6N2O2 (±0.2 kcal/mol)

isomer	ΔH relative to the lowest isomer listed (kcal/mol)
O/N=C/c1ccncc1O	0.0
O/N=C\c1ccncc1O	4.6

C11H11NO4 (±0.7 kcal/mol)

isomer	ΔH relative to the lowest isomer listed (kcal/mol)
Cc1ccc(/C=N/OC(=O)CC(=O)O)cc1	0.0
CC(=O)O/C=N\OC(=O)Cc1ccccc1	12.9
CC(=O)CC(=O)O/N=C/Oc1ccccc1	26.7
COc1ccc(/C=N/OC(=O)CC=O)cc1	33.9
C=C[C@@H](Cc1ccc([N+](=O)[O-])cc1)C(=O)O	43.6
CC(=O)C[C@@H](C=O)c1ccc([N+](=O)[O-])cc1	49.4
O=C[C@@H](C[C@@H]1CO1)c1ccc([N+](=O)[O-])cc1	79.5
O=C[C@@H](Cc1ccc([N+](=O)[O-])cc1)[C@@H]1CO1	79.9

C6H13NO2Si (±0.2 kcal/mol)

isomer	ΔH relative to the lowest isomer listed (kcal/mol)
CN(/C=C/CC(=O)O)C[SiH3]	0.0
CN(/C=C\CC(=O)O)C[SiH3]	2.6

C10H19NO (±0.2 kcal/mol)

isomer	ΔH relative to the lowest isomer listed (kcal/mol)
CC[C@@H]1CCCCC[C@H]1C(N)=O	0.0
CC[C@@H]1CCCCC[C@@H]1C(N)=O	1.1

C6H9NO2 (±0.19 kcal/mol)

isomer	ΔH relative to the lowest isomer listed (kcal/mol)
C=C(N)/C=C/C(=O)OC	0.0
C=C(N)/C=C\C(=O)OC	2.5

C16H23N5O2 (±1 kcal/mol)

isomer	ΔH relative to the lowest isomer listed (kcal/mol)
CC(=O)Nc1ncc([C@@H](Cc2ocnc2CN)C(C)(C)C)cn1	0.0
C[C@@](C#N)(c1cnn[nH]1)[C@@]1(OC(=O)C2CCCCC2)CCNC1	28.8
CC(C)c1c(C(=O)NC2CCC2)c(NO)cc2nn(CN)cc12	61.2

C11H22O2Si (±0.2 kcal/mol)

isomer	ΔH relative to the lowest isomer listed (kcal/mol)
CC(C)(C)[C@@H]1C(=O)OC[C@H]1[Si](C)(C)C	0.0
CC(C)(C)[C@@H]1C(=O)OC[C@@H]1[Si](C)(C)C	5.1